Conformers (computed, gas phase, atoms numbered as in the SMILES, hydrogens last, ±0.4 kJ/mol):

**NC/N=C\CBr**

conformer: shape | energy above the lowest (kJ/mol)
- 1: H7-N1-C2-N3 55°; N1-C2-N3-C4 168°; N3-C4-C5-Br6 -93° | 0.0
- 2: H7-N1-C2-N3 -54°; N1-C2-N3-C4 -164°; N3-C4-C5-Br6 101° | 0.1
- 3: H7-N1-C2-N3 -64°; N1-C2-N3-C4 114°; N3-C4-C5-Br6 -82° | 1.1
- 4: H7-N1-C2-N3 172°; N1-C2-N3-C4 74°; N3-C4-C5-Br6 112° | 5.8
- 5: H7-N1-C2-N3 170°; N1-C2-N3-C4 68°; N3-C4-C5-Br6 -125° | 9.4

**C1CO[C@H]2CCCC[C@H]2[C@H]2CC[C@H]2C1**

- 1: O3 on C4 equatorial; C10 on C9 axial | 0.0
- 2: differs in other angles | 29.1
- 3: differs in other angles | 30.7
- 4: differs in other angles | 31.3

**C1CO[C@H]2CCCC[C@H]2[C@H]2CC[C@@H]2C1**

- 1: O3 on C4 axial; C10 on C9 equatorial | 0.0
- 2: differs in other angles | 24.1
- 3: differs in other angles | 26.6

**C1CO[C@H]2CCCC[C@@H]2[C@H]2CC[C@H]2C1**

- 1: O3 on C4 equatorial; C10 on C9 equatorial | 0.0
- 2: O3 on C4 equatorial; C10 on C9 equatorial | 14.7
- 3: differs in other angles | 19.5
- 4: differs in other angles | 25.8

**O=C(OC(F)F)c1cn(/C=N/O)nn1**

- 1: O1-C2-O3-C4 -1°; C2-O3-C4-F5 -158°; O1-C2-C7-C8 -2°; C8-N9-C10-N11 -1°; C10-N11-O12-H18 180° | 0.0
- 2: O1-C2-O3-C4 0°; C2-O3-C4-F5 -88°; O1-C2-C7-C8 -180°; C8-N9-C10-N11 1°; C10-N11-O12-H18 -180° | 0.6
- 3: O1-C2-O3-C4 0°; C2-O3-C4-F5 60°; O1-C2-C7-C8 -180°; C8-N9-C10-N11 -1°; C10-N11-O12-H18 179° | 15.0
- 4: O1-C2-O3-C4 0°; C2-O3-C4-F5 -85°; O1-C2-C7-C8 2°; C8-N9-C10-N11 -179°; C10-N11-O12-H18 180° | 18.3

**CC(=O)N[C@H]1CC(=O)NC1=O**

- 1: C1-C2-N4-C5 171°; C2-N4-C5-C6 71° | 0.0
- 2: C1-C2-N4-C5 169°; C2-N4-C5-C6 72° | 0.4
- 3: C1-C2-N4-C5 -172°; C2-N4-C5-C6 -68° | 0.7
- 4: C1-C2-N4-C5 -17°; C2-N4-C5-C6 163° | 20.5
- 5: C1-C2-N4-C5 -15°; C2-N4-C5-C6 76° | 21.1